Calculated deprotonation enthalpies of COc1cc(C(C)=O)no1 (gas phase, 298.15 K, ±0.02 eV)

ion formed              atom  deprotonation enthalpy (eV)
[CH2-]C(=O)c1cc(OC)on1  C     15.585